Distorted molecules, calculated positions (Å) and forces (kcal/mol/Å, ±0.2). Atoms in the order of the SMILES, hydrogens last

**C=C(C)CC(=O)OCCF**

Energy above the relaxed shape: 80.4 kcal/mol

21
positions, forces
C 1.231 -2.500 1.752 -0.2 -164.1 -1.5
C 0.860 -1.288 1.680 -1.7 135.8 -33.7
C 1.850 -0.114 2.002 -51.5 24.7 -76.0
C -0.446 -0.902 0.976 4.9 99.6 1.3
C -0.322 -0.181 -0.469 129.6 -64.5 33.9
O 0.820 -0.104 -1.019 -87.2 18.6 17.2
O -1.494 0.016 -0.923 -45.4 59.2 -41.4
C -1.618 0.937 -2.258 149.8 -135.5 44.8
C -0.973 2.200 -2.094 -165.9 56.4 -82.8
F -1.974 2.950 -1.359 34.5 3.9 -15.1
H 2.227 -2.908 2.177 -43.4 21.2 -18.9
H 0.412 -3.332 1.350 56.2 44.3 28.3
H 1.328 0.570 2.622 -5.1 10.4 31.1
H 2.768 -0.459 2.402 19.3 -2.6 6.1
H 1.962 0.643 1.042 4.4 -57.1 45.4
H -1.031 -1.721 0.761 -31.4 -46.2 -4.0
H -1.147 -0.102 1.496 35.5 -40.6 -7.2
H -2.548 0.671 -2.479 -94.8 11.8 -21.7
H -0.967 0.221 -2.841 -11.2 28.8 -4.5
H -0.099 2.328 -1.705 115.5 -1.6 68.2
H -0.866 2.616 -3.158 -11.7 -2.5 30.5

**CC(C)C/C(=N\O)C(F)F**

Energy above the relaxed shape: 133.5 kcal/mol

21
positions, forces
C 0.017 0.032 1.743 -5.7 -8.8 76.5
C -0.610 -0.533 0.634 -172.4 -57.7 -86.8
C -1.172 -2.015 0.951 132.0 37.3 -80.3
C 0.106 -0.433 -0.672 65.5 -140.2 17.3
C 0.597 0.855 -0.945 -146.0 42.6 -146.5
N 1.659 1.398 -0.831 120.3 36.3 45.2
O 2.442 0.564 0.003 137.0 94.3 16.8
C -0.261 1.795 -2.022 -123.0 -298.0 97.2
F -1.475 1.989 -1.209 16.1 -9.1 -38.6
F -0.607 1.046 -3.129 17.8 52.1 28.0
H -0.658 -0.046 2.579 -3.2 -4.0 13.4
H 0.148 1.026 1.640 20.9 79.7 -9.8
H 0.931 -0.426 2.022 22.3 -13.0 1.8
H -1.682 -0.027 0.250 54.8 -9.9 43.4
H -0.286 -2.665 1.046 -1.6 2.6 9.7
H -1.591 -2.393 0.085 -28.8 -13.0 -42.5
H -1.776 -2.187 1.708 -63.7 0.8 86.9
H -0.398 -1.015 -1.569 20.7 37.2 42.2
H 1.162 -1.062 -0.371 -57.1 27.2 -32.3
H 3.452 1.308 0.106 -102.6 -82.8 -7.9
H 0.050 2.640 -1.911 96.8 226.4 -33.6

**Nc1ccc(C/N=C/B(O)O)cc1**

Energy above the relaxed shape: 6.0 kcal/mol

24
positions, forces
N -4.342 -0.214 0.788 76.3 74.1 119.5
C -2.980 0.173 0.573 -24.2 -11.0 -13.8
C -2.120 0.557 1.605 -9.0 -2.0 1.9
C -0.821 0.952 1.326 0.8 0.6 -1.2
C -0.340 0.981 0.019 -0.5 -0.4 0.7
C 1.083 1.363 -0.275 0.5 0.6 -0.4
N 1.975 0.244 0.011 -0.1 -0.3 -0.1
C 2.642 -0.258 -0.957 0.1 0.1 -0.1
B 3.567 -1.486 -0.610 -0.5 0.6 -0.3
O 4.312 -2.063 -1.586 0.6 -0.6 -0.1
O 3.594 -1.944 0.664 0.2 -0.4 0.6
C -1.201 0.597 -1.005 -0.9 -0.2 -0.7
C -2.506 0.201 -0.739 4.3 1.8 0.4
H -4.730 -0.760 0.150 -41.8 -67.6 -74.3
H -4.459 -0.530 1.771 -5.5 4.7 -32.4
H -2.478 0.551 2.626 0.3 -0.2 0.4
H -0.167 1.241 2.139 -0.3 -0.1 0.1
H 1.179 1.686 -1.318 0.0 -0.1 0.3
H 1.385 2.189 0.370 0.0 0.0 0.0
H 2.556 0.155 -1.969 0.0 -0.1 0.1
H 4.829 -2.800 -1.253 -0.2 0.4 -0.3
H 2.995 -1.405 1.195 -0.1 0.1 0.0
H -0.850 0.609 -2.029 0.3 0.0 -0.5
H -3.161 -0.084 -1.551 0.0 0.0 0.0

**CP(C)[C@H]1CN=NN1**

Energy above the relaxed shape: 5.3 kcal/mol

18
positions, forces
C 1.495 -0.990 1.303 -11.1 -20.8 17.0
P -0.313 -0.830 0.996 -0.1 4.7 0.2
C -0.462 -1.630 -0.650 -11.9 -28.2 24.6
C -0.361 0.974 0.504 6.5 7.6 55.5
C 0.341 1.398 -0.717 39.9 -1.7 -53.9
N -0.721 1.346 -1.808 6.1 11.8 36.5
N -1.809 1.375 -1.206 -26.0 -7.2 -15.5
N -1.709 1.397 0.172 21.0 16.6 -22.6
H 1.719 -2.061 1.488 -3.6 13.9 0.8
H 1.744 -0.421 2.211 2.2 -3.6 -9.2
H 2.076 -0.698 0.454 10.7 9.9 -9.8
H -1.456 -1.450 -1.054 0.6 0.7 -1.7
H -0.370 -2.731 -0.463 -0.6 19.7 -6.7
H 0.289 -1.309 -1.328 13.9 4.7 -16.2
H -0.009 1.577 1.392 -6.7 -17.0 -18.8
H 0.740 2.431 -0.687 -7.8 -10.5 0.7
H 1.171 0.740 -1.066 -11.6 10.9 10.7
H -2.461 0.922 0.599 -21.6 -11.5 8.7

**C#CCN=C=S**

Energy above the relaxed shape: 4.2 kcal/mol

9
positions, forces
C 0.030 1.369 1.484 -22.6 60.7 48.4
C 0.453 0.502 0.802 14.3 -47.8 -33.9
C 0.841 -0.634 -0.044 30.3 23.8 17.1
N -0.082 -0.914 -1.058 -70.6 7.3 -48.3
C -1.162 -0.515 -1.492 84.6 -28.9 47.3
S -2.560 -0.139 -2.003 -31.6 9.8 -17.3
H -0.282 2.177 2.138 4.5 -15.2 -13.6
H 1.008 -1.497 0.593 -2.8 -5.5 -1.8
H 1.814 -0.393 -0.501 -6.1 -4.3 2.0

**NC(=O)[C@H](Cc1ccncc1)N=O**

Energy above the relaxed shape: 3.9 kcal/mol

22
positions, forces
N 1.439 0.679 -2.022 0.4 -0.4 -1.0
C 1.927 0.568 -0.771 0.4 0.0 0.2
O 2.857 -0.153 -0.463 -0.1 0.0 0.1
C 1.243 1.412 0.292 -0.2 0.0 0.1
C 0.574 0.511 1.344 0.5 -0.5 0.1
C -0.450 -0.423 0.760 -1.2 0.6 0.2
C -0.083 -1.670 0.261 2.5 -2.6 -0.7
C -1.057 -2.487 -0.297 10.6 -52.6 -21.5
N -2.347 -2.152 -0.390 3.4 -3.1 -0.9
C -2.691 -0.957 0.095 0.2 0.5 0.4
C -1.793 -0.069 0.673 0.5 -0.4 -0.1
N 0.209 2.306 -0.308 -0.1 -0.1 0.1
O -0.032 3.266 0.382 0.1 0.2 0.0
H 0.612 1.218 -2.204 -0.3 0.1 0.0
H 1.828 0.088 -2.735 -0.3 0.3 0.4
H 1.989 2.037 0.784 0.0 0.2 0.0
H 1.376 -0.057 1.815 -0.3 0.2 -0.1
H 0.122 1.158 2.096 -0.1 -0.1 -0.1
H 0.948 -1.997 0.303 -0.6 0.2 -0.1
H -0.764 -3.559 -0.726 -15.3 57.5 23.0
H -3.740 -0.699 0.019 0.0 -0.1 0.0
H -2.142 0.882 1.051 -0.1 0.3 0.0

**CC(=O)Oc1cc(F)n[nH]1**

Energy above the relaxed shape: 10.8 kcal/mol

15
positions, forces
C 1.244 2.395 -1.061 0.5 0.4 0.5
C 1.115 1.110 -0.309 0.4 -0.1 -0.2
O 1.980 0.565 0.321 -0.4 -0.7 0.4
O -0.150 0.623 -0.435 4.7 -1.7 2.7
C -0.519 -0.546 0.163 -51.1 19.8 -29.9
C -1.768 -1.115 0.086 -19.0 -3.1 -4.9
C -1.605 -2.273 0.860 -27.5 -8.9 -3.9
F -2.538 -3.177 1.098 -2.7 -1.2 -0.2
N -0.408 -2.427 1.369 -32.2 -18.4 0.3
N 0.166 -1.351 0.900 200.7 24.0 54.1
H 2.258 2.764 -0.962 -0.3 -0.1 -0.1
H 1.000 2.234 -2.108 -0.1 -0.2 -0.1
H 0.538 3.120 -0.662 0.0 0.0 -0.1
H -2.634 -0.757 -0.438 -0.5 -1.5 0.8
H 1.225 -1.179 1.156 -72.3 -8.7 -19.3

**CC(=O)OCC(=O)/N=C\[Si](C)(C)C**

Energy above the relaxed shape: 28.5 kcal/mol

28
positions, forces
C 1.490 0.679 3.335 -43.2 -63.2 13.8
C 1.660 0.193 1.918 24.0 39.6 -4.6
O 1.176 -0.761 1.393 -10.3 -19.9 -1.2
O 2.458 1.069 1.238 7.1 -11.7 7.7
C 2.747 0.733 -0.139 -94.7 -5.5 33.9
C 1.488 1.090 -0.999 57.9 -5.2 -57.1
O 1.619 0.996 -2.231 -14.1 1.0 44.9
N 0.438 1.721 -0.393 14.0 4.7 8.6
C -0.709 1.200 -0.304 -46.0 45.0 4.0
Si -1.381 -0.417 -0.952 0.2 -31.6 22.1
C -2.650 0.028 -2.254 0.1 -73.9 20.5
C -0.065 -1.605 -1.561 -99.9 -25.7 -58.8
C -2.153 -1.145 0.644 -68.2 22.5 -77.5
H 0.958 -0.208 3.908 26.4 45.3 -22.1
H 0.843 1.544 3.348 -4.6 4.7 -1.5
H 2.417 0.938 3.791 15.2 1.6 5.4
H 2.936 -0.310 -0.217 4.7 -19.0 -6.0
H 3.549 1.312 -0.394 44.1 33.2 -20.0
H -1.504 1.961 0.102 27.3 -32.9 -10.5
H -3.303 0.753 -1.904 -35.8 26.4 17.6
H -3.192 -0.907 -2.599 9.2 25.9 12.7
H -2.197 0.423 -3.087 29.6 20.5 -46.7
H -0.581 -2.617 -1.808 9.2 35.2 11.8
H 0.307 -1.317 -2.513 17.9 10.9 -15.0
H 0.634 -1.861 -0.894 65.9 -11.8 57.5
H -2.728 -2.044 0.340 11.8 4.6 9.0
H -1.439 -1.335 1.355 34.6 -9.5 43.0
H -2.950 -0.413 0.925 17.7 -11.2 8.6